**Geometry and vibrations of CC[C@@H](CC=O)c1ccc([N+](=O)[O-])cc1, C11H13NO3, computed (gas phase, Å, at the energy minimum)**

Vibrational wavenumbers, cm⁻¹: 30, 45, 56, 73, 106, 135, 141, 167, 187, 238, 252, 288, 324, 368, 417, 422, 483, 532, 534, 603, 640, 691, 710, 724, 765, 778, 839, 850, 869, 873, 910, 939, 984, 995, 1021, 1034, 1048, 1086, 1112, 1125, 1135, 1147, 1200, 1221, 1232, 1275, 1297, 1328, 1346, 1374, 1384, 1387, 1395, 1418, 1421, 1451, 1454, 1497, 1506, 1514, 1535, 1583, 1648, 1655, 1780, 2932, 3016, 3028, 3039, 3048, 3059, 3072, 3114, 3122, 3181, 3200, 3233, 3234
Zero-point energy: 141.3 kcal/mol
Entropy at 298.15 K (vibrations below 60 cm^-1 counted as 60): 505.5 J/(mol K)
Rotational constants (GHz): 1.016, 0.336, 0.294

28
CC[C@@H](CC=O)c1ccc([N+](=O)[O-])cc1
O 3.1940 3.2402 1.8935
C -0.8573 0.0989 -2.8114
N 1.9787 3.2013 2.0231
O 1.3203 4.0122 2.6576
C -0.0992 0.0359 0.1222
H -1.0818 -2.0136 -2.4751
C 1.2593 2.1030 1.3682
H -1.9085 -0.8928 -0.4519
H -0.6566 -0.0140 -3.8755
H -1.8633 0.9175 0.9563
C -0.8402 -1.0925 -0.5602
H -0.8485 -3.4479 2.0700
C -0.5464 -2.4229 0.1286
H -1.9117 0.3496 -2.6930
H 1.8489 -0.6001 -0.5394
H -0.9333 -3.2582 -0.4662
H 0.5300 -2.5987 0.2163
C 1.9825 1.1647 0.6479
H -0.2721 0.9419 -2.4462
C -0.1189 2.0373 1.4885
C -0.7898 0.9965 0.8600
C -1.1576 -2.5557 1.4970
H 3.0550 1.2545 0.5794
O -1.9527 -1.7772 1.9642
H 0.5381 -1.4213 -2.1902
H -0.6421 2.7854 2.0625
C -0.5187 -1.1771 -2.0552
C 1.2920 0.1330 0.0291